**Tautomers, calculated (gas phase, 298.15 K, ±3 kJ/mol)**

tautomer A: tautomer B | ΔH (A to B) (kJ/mol) | ΔG (A to B) (kJ/mol) | B at equilibrium (%)
CC(CS(C)=O)OC(O)=CB(O)O: CC(CS(C)=O)OC(=O)CB(O)O | -92.4 | -91.7 | >99
CC(CS(C)=O)OC(=O)CC=C(O)O: CC(CS(C)=O)OC(=O)CCC(=O)O | -97.5 | -93.5 | >99
CC(CS(C)=O)OC(O)=CCC(=O)O: CC(CS(C)=O)OC(=O)CCC(=O)O | -99.3 | -96.1 | >99
CC(CS(C)=O)OC(O)=CC=C(O)O: CC(CS(C)=O)OC(=O)CCC(=O)O | -183.2 | -180.7 | >99
CC(CS(C)=O)OC(O)=Cc1ccc(F)cc1: CC(CS(C)=O)OC(=O)Cc1ccc(F)cc1 | -81.2 | -83.1 | >99
CC(CS)OC(O)=CCCO: CC(CS)OC(=O)CCCO | -103.8 | -103.5 | >99
CC(CS)OC(O)=COC(F)(F)F: CC(CS)OC(=O)COC(F)(F)F | -104.0 | -104.4 | >99
CC(CS)OC(O)=Cc1ccccc1: CC(CS)OC(=O)Cc1ccccc1 | -101.2 | -102.3 | >99
CC(C[Si](C)(C)C)OC(O)=CCc1ccccc1: CC(C[Si](C)(C)C)OC(=O)CCc1ccccc1 | -109.7 | -108.2 | >99
CC(C[Si](C)(C)C)OC(O)=COC(F)(F)F: CC(C[Si](C)(C)C)OC(=O)COC(F)(F)F | -99.3 | -99.6 | >99